Enthalpies of isomers of C10H16N2O4 (calculated, gas phase, 298.15 K, machine-learned potential, ±1.1 kJ/mol):

isomer: enthalpy above the lowest of these (kJ/mol)
C[C@]1(CCO)NCC[C@H](C#C[N+](=O)[O-])[C@@H]1O: 12.4
C[C@]1(CCO)NCC[C@H](C#C[N+](=O)[O-])[C@H]1O: 9.5
C[C@]1(CCO)NCC[C@@H](C#C[N+](=O)[O-])[C@H]1O: 7.2
C[C@]1(CCO)NCC[C@@H](C#C[N+](=O)[O-])[C@@H]1O: 0.0